**Calculated proton affinities (isolated molecules, 298.15 K, ±2 kJ/mol)**

NC(=O)c1cc(N)cc(C2CC2)c1:

{"ion_formed": "NC(=[OH+])c1cc(N)cc(C2CC2)c1", "atom": "O", "proton_affinity_kj_per_mol": 915.7}
{"ion_formed": "NC(=O)c1cc([NH3+])cc(C2CC2)c1", "atom": "N", "proton_affinity_kj_per_mol": 885.4}

NCc1cc(C(=O)O)cc(C(F)(F)F)c1:

{"ion_formed": "[NH3+]Cc1cc(C(=O)O)cc(C(F)(F)F)c1", "atom": "N", "proton_affinity_kj_per_mol": 891.0}
{"ion_formed": "NCc1cc(C(O)=[OH+])cc(C(F)(F)F)c1", "atom": "O", "proton_affinity_kj_per_mol": 820.6}

NCc1cc(C(=O)O)cc([N+](=O)[O-])c1:

{"ion_formed": "[NH3+]Cc1cc(C(=O)O)cc([N+](=O)[O-])c1", "atom": "N", "proton_affinity_kj_per_mol": 881.0}
{"ion_formed": "NCc1cc(C(O)=[OH+])cc([N+](=O)[O-])c1", "atom": "O", "proton_affinity_kj_per_mol": 808.2}

NCc1cc(C(N)=O)cc(-c2ccccc2)c1:

{"ion_formed": "NC(=O)c1cc(C[NH3+])cc(-c2ccccc2)c1", "atom": "N", "proton_affinity_kj_per_mol": 926.9}
{"ion_formed": "NCc1cc(C(N)=[OH+])cc(-c2ccccc2)c1", "atom": "O", "proton_affinity_kj_per_mol": 916.1}

NCc1cc(Cl)cc(Br)c1:

{"ion_formed": "[NH3+]Cc1cc(Cl)cc(Br)c1", "atom": "N", "proton_affinity_kj_per_mol": 897.3}

NCc1cc(N)cc(Br)c1:

{"ion_formed": "Nc1cc(Br)cc(C[NH3+])c1", "atom": "N", "proton_affinity_kj_per_mol": 922.7}
{"ion_formed": "NCc1cc([NH3+])cc(Br)c1", "atom": "N", "proton_affinity_kj_per_mol": 880.3}

NCc1cc(N)cc(C=O)c1:

{"ion_formed": "Nc1cc(C=O)cc(C[NH3+])c1", "atom": "N", "proton_affinity_kj_per_mol": 920.0}
{"ion_formed": "NCc1cc([NH3+])cc(C=O)c1", "atom": "N", "proton_affinity_kj_per_mol": 878.6}
{"ion_formed": "NCc1cc(N)cc(C=[OH+])c1", "atom": "O", "proton_affinity_kj_per_mol": 870.4}

NCc1cc(N)cc(CN)c1:

{"ion_formed": "NCc1cc(N)cc(C[NH3+])c1", "atom": "N", "proton_affinity_kj_per_mol": 948.5}
{"ion_formed": "NCc1cc([NH3+])cc(CN)c1", "atom": "N", "proton_affinity_kj_per_mol": 914.8}